Computed enthalpies of isomers (gas phase, 298.15 K):

C4H7F2NO2 (±0.018 eV)

isomer	relative enthalpy (eV)
OC/C(CC(F)F)=N/O	0.000
O=[N+]([O-])C[C@H](F)CCF	1.221
O=[N+]([O-])CCCC(F)F	0.852

C3HBrFNS (±0.014 eV)

isomer	relative enthalpy (eV)
Fc1nc(Br)cs1	0.026
Fc1csc(Br)n1	0.000

C6H10FNO2 (±0.009 eV)

isomer	relative enthalpy (eV)
NC[C@H]1C(=O)OC[C@@H]1CF	0.000
NC[C@H]1C(=O)OC[C@H]1CF	0.084

C8H14BrNO (±0.02 eV)

isomer	relative enthalpy (eV)
CC(=O)NCC[C@H](Br)C1CC1	0.000
CC(C)[C@H]1CCN(Br)C(=O)C1	0.168

C4H4F3NO2 (±0.02 eV)

isomer	relative enthalpy (eV)
NC(=O)/C=C/OC(F)(F)F	0.000
O=C/C=N/COC(F)(F)F	0.978
O=C(O)/C=N/CC(F)(F)F	0.053
O=[N+]([O-])/C=C/CC(F)(F)F	3.085

C10H8O (±0.02 eV)

isomer	relative enthalpy (eV)
C#Cc1cccc([C@H]2CO2)c1	2.357
C#Cc1cccc(CC=O)c1	1.426
O=C=C/C=C/c1ccccc1	0.720
CC#Cc1cccc(C=O)c1	1.118
C#CCC=C=Cc1ccco1	3.541
C#Cc1ccc(C(C)=O)cc1	1.058
c1ccc(-c2ccco2)cc1 ((2-furyl)benzene)	0.000
C#Cc1cccc(C(C)=O)c1	1.062